## Bond strengths (computed, isolated molecules, 298.15 K, from a machine-learned potential, ±2 kJ/mol)

### C#CCC(=O)C=CCC(C)=O

bond	radicals formed	bond dissociation enthalpy (kJ/mol)
C-C	C#CCC(=O)C=C[CH2] + acetyl radical, C[C]=O	273.3
C-C	C#C[CH2] + CC(=O)CC=C[C]=O	298.3
C-H	C#CCC(=O)C=C[CH]C(C)=O + hydrogen atom, [H]	334.5
C-H	C#C[CH]C(=O)C=CCC(C)=O + hydrogen atom, [H]	353.8
C-C	C#CCC(=O)C=CC[C]=O + methyl radical, [CH3]	356.3
C-C	[CH]=CC(=O)CC#C + [CH2]C(C)=O	401.2
C-H	C#CCC(=O)C=CCC([CH2])=O + hydrogen atom, [H]	405.6
C-C	C#CC[C]=O + [CH]=CCC(C)=O	408.7
C-H	C#CCC(=O)C=[C]CC(C)=O + hydrogen atom, [H]	451.7
C-H	C#CCC(=O)[C]=CCC(C)=O + hydrogen atom, [H]	458.9
C-C	[C]#C + [CH2]C(=O)C=CCC(C)=O	494.2
C-H	[C]#CCC(=O)C=CCC(C)=O + hydrogen atom, [H]	559.0

### C#CCC(=O)C=CCC(F)(F)F

bond	radicals formed	bond dissociation enthalpy (kJ/mol)
C-C	C#C[CH2] + O=[C]C=CCC(F)(F)F	298.6
C-C	C#CCC(=O)C=C[CH2] + F[C](F)F	342.7
C-H	C#C[CH]C(=O)C=CCC(F)(F)F + hydrogen atom, [H]	349.7
C-H	C#CCC(=O)C=C[CH]C(F)(F)F + hydrogen atom, [H]	361.8
C-C	C#CC[C]=O + [CH]=CCC(F)(F)F	405.8
C-C	[CH]=CC(=O)CC#C + [CH2]C(F)(F)F	433.2
C-H	C#CCC(=O)C=[C]CC(F)(F)F + hydrogen atom, [H]	456.8
C-H	C#CCC(=O)[C]=CCC(F)(F)F + hydrogen atom, [H]	468.5
C-C	[C]#C + [CH2]C(=O)C=CCC(F)(F)F	491.1
C-F	C#CCC(=O)C=CC[C](F)F + fluorine atom, [F]	533.8
C-H	[C]#CCC(=O)C=CCC(F)(F)F + hydrogen atom, [H]	559.9

### C#CCC(=O)C=CCC1CC1

bond	radicals formed	bond dissociation enthalpy (kJ/mol)
C-C	C#C[CH2] + O=[C]C=CCC1CC1	296.0
C-H	C#CCC(=O)C=C[CH]C1CC1 + hydrogen atom, [H]	333.4
C-C	C#CCC(=O)C=C[CH2] + [CH]1CC1	339.6
C-H	C#C[CH]C(=O)C=CCC1CC1 + hydrogen atom, [H]	350.3
C-C	C#CC[C]=O + [CH]=CCC1CC1	411.0
C-C	[CH]=CC(=O)CC#C + [CH2]C1CC1	416.4
C-H	C#CCC(=O)C=CC[C]1CC1 + hydrogen atom, [H]	445.6
C-H	C#CCC(=O)C=[C]CC1CC1 + hydrogen atom, [H]	450.8
C-H	C#CCC(=O)C=CCC1[CH]C1 + hydrogen atom, [H]	456.5
C-H	C#CCC(=O)[C]=CCC1CC1 + hydrogen atom, [H]	457.0
C-C	[C]#C + [CH2]C(=O)C=CCC1CC1	492.7
C-H	[C]#CCC(=O)C=CCC1CC1 + hydrogen atom, [H]	558.7

### C#CCC(=O)C=CCC=O

bond	radicals formed	bond dissociation enthalpy (kJ/mol)
C-C	C#CCC(=O)C=C[CH2] + formyl radical, [CH]=O	271.5
C-C	C#C[CH2] + O=[C]C=CCC=O	298.5
C-H	C#CCC(=O)C=C[CH]C=O + hydrogen atom, [H]	335.0
C-H	C#C[CH]C(=O)C=CCC=O + hydrogen atom, [H]	352.4
C-H	C#CCC(=O)C=CC[C]=O + hydrogen atom, [H]	374.5
C-C	[CH]=CC(=O)CC#C + [CH2]C=O	394.0
C-C	C#CC[C]=O + [CH]=CCC=O	407.7
C-H	C#CCC(=O)C=[C]CC=O + hydrogen atom, [H]	453.3
C-H	C#CCC(=O)[C]=CCC=O + hydrogen atom, [H]	459.9
C-C	[C]#C + [CH2]C(=O)C=CCC=O	494.0
C-H	[C]#CCC(=O)C=CCC=O + hydrogen atom, [H]	559.2